Reaction enthalpies from bond strengths (computed, isolated molecules, 298.15 K, bond dissociation enthalpies in kcal/mol, ±0.5 kcal/mol):

CC(Cl)C(=O)O + ClCl -> CC(Cl)(Cl)C(=O)O + Cl
Broken: C-H in CC(Cl)C(=O)O 88.5, Cl-Cl in ClCl 57.8
Formed: C-Cl in CC(Cl)(Cl)C(=O)O 68.2, H-Cl in Cl 103.0
ΔH = 146.3 - 171.2 = -24.9 kcal/mol

CCCC(C)C(=O)O + N -> CC(CN)C(=O)O + CC
Broken: C-C in CCCC(C)C(=O)O 89.3, N-H in N 107.2
Formed: C-N in CC(CN)C(=O)O 87.8, C-H in CC 101.0
ΔH = 196.5 - 188.8 = 7.7 kcal/mol

CCCC(O)C(=O)O + CCl -> CC + O=C(O)C(O)CCCl
Broken: C-C in CCCC(O)C(=O)O 89.5, C-Cl in CCl 83.6
Formed: C-C in CC 90.0, C-Cl in O=C(O)C(O)CCCl 84.9
ΔH = 173.1 - 174.9 = -1.8 kcal/mol

CN(C)CC(F)C(=O)O + CCl -> C + CN(CCl)CC(F)C(=O)O
Broken: H-C in CN(C)CC(F)C(=O)O 93.3, C-Cl in CCl 83.6
Formed: H-C in C 104.7, C-Cl in CN(CCl)CC(F)C(=O)O 81.4
ΔH = 176.9 - 186.1 = -9.2 kcal/mol

CN(C)CCC(=O)O + ClCl -> Cl + CN(CCl)CCC(=O)O
Broken: H-C in CN(C)CCC(=O)O 94.2, Cl-Cl in ClCl 57.8
Formed: H-Cl in Cl 103.0, C-Cl in CN(CCl)CCC(=O)O 82.0
ΔH = 152.0 - 185.0 = -33.0 kcal/mol